## Bonds broken and formed, calculated (gas phase, 298.15 K, bond dissociation enthalpies in kJ/mol, from a machine-learned potential, ±2 kJ/mol)

C#Cc1nc2ccc(N(C)C)cc2[nH]1 + hydrogen ([H][H]) -> acetylene (C#C) + CN(C)c1ccc2nc[nH]c2c1; broken C-C in C#Cc1nc2ccc(N(C)C)cc2[nH]1 594.1, H-H in hydrogen ([H][H]) 435.4; formed C-H in acetylene (C#C) 557.2, C-H in CN(C)c1ccc2nc[nH]c2c1 480.9; ΔH 1029.5 - 1038.1 = -8.6 kJ/mol